**Computed electron affinities of radicals (isolated molecules, 298.15 K, ±0.5 kcal/mol)**

radical: anion, electron affinity (kcal/mol)
CN(C)CC[CH]C(N)=O: CN(C)CC[CH-]C(N)=O, 34.0
CC[CH]S(C)=O: CC[CH-]S(C)=O, 34.0
[CH2]S(=O)CCC: [CH2-]S(=O)CCC, 40.3
CN(C)CC[CH]C=O: CN(C)CC[CH-]C=O, 41.4
CN(C)CCCC([NH])=O: CN(C)CCCC([NH-])=O, 64.6